Calculated reaction enthalpies from bond strengths (isolated molecules, 298.15 K, bond dissociation enthalpies in kJ/mol, from a machine-learned potential, ±2 kJ/mol):

NCCO[SiH2]N + OO → NO + NCCO[SiH2]O
Broken: N-Si in NCCO[SiH2]N 467.5, O-O in OO 209.5
Formed: N-O in NO 265.9, Si-O in NCCO[SiH2]O 568.4
ΔH = 677.0 - 834.3 = -157.3 kJ/mol

CSC(O)C(=O)OC[N+](=O)[O-] + C → COC[N+](=O)[O-] + CSC(O)C=O
Broken: O-C in CSC(O)C(=O)OC[N+](=O)[O-] 413.7, C-H in C 438.0
Formed: O-C in COC[N+](=O)[O-] 348.8, C-H in CSC(O)C=O 389.7
ΔH = 851.7 - 738.5 = 113.2 kJ/mol